Bonds broken and formed (calculated, isolated molecules, 298.15 K, bond dissociation enthalpies in kcal/mol, from a machine-learned potential, ±0.5 kcal/mol)

CCOC(=O)C=CNC(C)=O + ClCl -> CC(=O)NC=CC(=O)OC(C)Cl + Cl; broken C-H in CCOC(=O)C=CNC(C)=O 97.4, Cl-Cl in ClCl 57.8; formed C-Cl in CC(=O)NC=CC(=O)OC(C)Cl 81.4, H-Cl in Cl 103.0; ΔH 155.2 - 184.4 = -29.2 kcal/mol

C#Cc1cc(C)on1 + ClCl -> Cc1cc(Cl)no1 + C#CCl; broken C-C in C#Cc1cc(C)on1 141.5, Cl-Cl in ClCl 57.8; formed C-Cl in Cc1cc(Cl)no1 97.9, C-Cl in C#CCl 109.6; ΔH 199.3 - 207.5 = -8.2 kcal/mol

CCN1CCOC([N+](=O)[O-])C1 + N -> CCN1CCOC(N)C1 + O=[NH+][O-]; broken C-N in CCN1CCOC([N+](=O)[O-])C1 60.7, N-H in N 107.2; formed C-N in CCN1CCOC(N)C1 91.0, N-H in O=[NH+][O-] 70.4; ΔH 167.9 - 161.4 = 6.5 kcal/mol

O=Cc1ccc(C2CC2)nc1 + Cl -> O=CCl + c1ccc(C2CC2)nc1; broken C-C in O=Cc1ccc(C2CC2)nc1 100.1, Cl-H in Cl 103.0; formed C-Cl in O=CCl 82.9, C-H in c1ccc(C2CC2)nc1 112.0; ΔH 203.1 - 194.9 = 8.2 kcal/mol